## Reaction thermochemistry, computed (gas phase, 298.15 K, ±0.9 kcal/mol)

| reaction | heat of reaction (kcal/mol) |
| --- | --- |
| O=C(O)N([SiH3])[N+](=O)[O-] + water, O = O=C(O)O + O=[N+]([O-])N[SiH3] | -6.0 |
| O=C(O)N([SiH3])c1ccc(Cl)cc1 + water, O = O=C(O)O + [SiH3]Nc1ccc(Cl)cc1 | 2.3 |
| O=C(O)N(c1ccc(Cl)cc1)[N+](=O)[O-] + nitric acid, O[N+](=O)[O-] = O=C(O)N(c1ccc(Cl)cc1[N+](=O)[O-])[N+](=O)[O-] + water, O | -25.1 |
| O=C(O)N(c1ccc(F)cc1)C(F)(F)F + chlorine, ClCl = O=C(O)N(c1ccc(F)cc1Cl)C(F)(F)F + hydrogen chloride, Cl | -27.7 |
| O=C(O)N(c1ccc(F)cc1)C1CC1 + nitric acid, O[N+](=O)[O-] = O=C(O)N(c1ccc(F)c([N+](=O)[O-])c1)C1CC1 + water, O | -23.7 |
| O=C(O)N(c1ccc(F)cc1)c1ccco1 + nitric acid, O[N+](=O)[O-] = O=C(O)N(c1ccc(F)cc1)c1ccc([N+](=O)[O-])o1 + water, O | -26.0 |
| O=C(O)N(c1ccc(F)cc1)c1cccs1 + methanol, CO = COC(=O)N(c1ccc(F)cc1)c1cccs1 + water, O | -3.6 |
| O=C(O)NC(=O)O + methanol, CO = COC(=O)NC(=O)O + water, O | -5.2 |